# Conformers of COc1cc([Si](C)(C)C)c(P(C)C)cc1/C=N\[C@@H]1CCCN1, computed (isolated molecules, atoms numbered as in the SMILES, hydrogens last, ±0.4 kJ/mol)

conformer,shape,ΔE (kJ/mol)
1,C1-O2-C3-C4 -2°; C4-C5-Si6-C7 118°; C5-C10-P11-C12 -129°; C14-C15-C16-N17 -40°; C16-N17-C18-C19 -147°,0.00
2,C1-O2-C3-C4 1°; C4-C5-Si6-C7 118°; C5-C10-P11-C12 124°; C14-C15-C16-N17 42°; C16-N17-C18-C19 -106°,1.59
3,C1-O2-C3-C4 5°; C4-C5-Si6-C7 0°; C5-C10-P11-C12 -128°; C14-C15-C16-N17 -124°; C16-N17-C18-C19 -118°,6.74
4,C1-O2-C3-C4 3°; C4-C5-Si6-C7 -117°; C5-C10-P11-C12 -131°; C14-C15-C16-N17 50°; C16-N17-C18-C19 162°,16.25